## Calculated electron affinities of radicals (gas phase, 298.15 K, ±2 kJ/mol)

radical	anion	electron affinity (kJ/mol)
Cc1ccc(CNC(=O)[CH]N)cc1	Cc1ccc(CNC(=O)[CH-]N)cc1	99
[NH]C1Cc2nsnc2C1	[NH-]C1Cc2nsnc2C1	146
CN(C)[CH]S(=O)(=O)NCc1ccccc1	CN(C)[CH-]S(=O)(=O)NCc1ccccc1	161
Cc1ccc(C[N]C(=O)CN)cc1	Cc1ccc(C[N-]C(=O)CN)cc1	285
CN(C)CS(=O)(=O)[N]Cc1ccccc1	CN(C)CS(=O)(=O)[N-]Cc1ccccc1	305